# Calculated enthalpies of isomers (gas phase, 298.15 K)

## C6H7NO2S (±1.9 kJ/mol)

isomer: ΔH relative to the lowest isomer listed (kJ/mol)
- CSc1ccc(C(=O)O)[nH]1: 0.0
- NCc1cscc1C(=O)O: 6.9
- CC(=O)Nc1cscc1O: 24.2
- COC(=O)c1cscc1N: 31.8
- COC(=O)c1ccc(S)[nH]1: 37.2
- CC(=O)Oc1ccc(S)[nH]1: 55.8
- CSc1cocc1C(N)=O: 73.2
- CC(=O)Nc1cocc1S: 76.4

## C8H14O (±0.8 kJ/mol)

- OCC[C@H]1[C@@H]2CCC[C@H]12: 0.0
- OCC[C@@H]1[C@@H]2CCC[C@H]12: 14.9

## C10H10F3N (±1 kJ/mol)

- C/C(=C\N)c1ccc(C(F)(F)F)cc1: 0.0
- C/C(=C/N)c1ccc(C(F)(F)F)cc1: 1.4